Castle cut from magnesium oxide, Mg26O26, computed

Root-mean-square spreads of the atoms along three axes (Å): as cut 3.9 × 3.7 × 2.6, relaxed 4.9 × 3.6 × 1.3

Energy released: 33.2 eV, ±2%

---

Castle cut from silicon, H82Si60, heated, 1.5 ps at each temperature

| temperature (K) | bonds left from before heating | pieces | outcome |
| --- | --- | --- | --- |
| 300 | 100% | 1 | holds its shape |
| 700 | 100% | 1 | holds its shape |
| 1100 | 100% | 1 | holds its shape |
| 1600 | 100% | 1 | holds its shape |
| 2200 | 98% | 1 | bends but holds |

---

Giraffe cut from copper chloride, Cu23Cl23

Root-mean-square spreads of the atoms along three axes (Å): as cut 6.0 × 3.5 × 1.8, relaxed 4.1 × 2.7 × 1.8

Energy released: 25.9 eV, ±2%

---

Stool cut from silver, Ag24

Root-mean-square spreads of the atoms along three axes (Å): as cut 3.1 × 3.0 × 2.8, relaxed 2.5 × 2.2 × 1.4

Energy released: 18.9 eV, error not measured

As cut (Å):
Ag (-2.00, -4.04, -6.10); Ag (-1.98, -4.07, -2.01); Ag (-2.03, -2.03, -8.12); Ag (-2.01, -2.00, -4.07); Ag (-2.03, -2.03, 0.00); Ag (-2.01, 2.03, -8.09); Ag (-2.04, 2.03, -4.08); Ag (-2.04, 2.06, 0.01); Ag (-2.06, 4.06, -6.10); Ag (-2.00, 4.04, -2.05); Ag (-0.00, -0.03, 0.03); Ag (2.02, -2.03, 0.00); Ag (2.03, 2.03, -0.02); Ag (4.06, -4.08, -8.11); Ag (4.03, -4.08, -4.08); Ag (4.07, -4.05, -0.00); Ag (4.08, -2.02, -6.07); Ag (4.03, -2.01, -2.04); Ag (4.06, 0.02, -0.01); Ag (4.07, 2.02, -6.10); Ag (4.06, 2.04, -2.04); Ag (4.08, 4.06, -8.11); Ag (4.09, 4.07, -4.08); Ag (4.07, 4.08, 0.01)

Relaxed (Å):
Ag (-0.31, -2.84, -5.15); Ag (0.05, -3.03, -2.33); Ag (0.01, -0.22, -6.06); Ag (-1.27, -0.81, -3.46); Ag (-1.69, -1.43, -0.75); Ag (1.05, 2.32, -6.54); Ag (0.37, 1.40, -3.86); Ag (-1.15, 1.52, -1.47); Ag (-0.20, 3.91, -4.74); Ag (0.64, 3.57, -2.17); Ag (0.69, -0.41, -1.39); Ag (0.81, -2.49, 0.32); Ag (1.44, 1.96, -0.18); Ag (1.18, -4.55, -6.65); Ag (2.12, -3.79, -4.16); Ag (2.70, -2.43, -1.78); Ag (2.20, -2.01, -6.40); Ag (1.58, -1.13, -3.92); Ag (2.98, -0.33, 0.04); Ag (2.91, 0.58, -5.48); Ag (2.87, 0.90, -2.51); Ag (3.71, 2.85, -6.75); Ag (2.56, 3.13, -4.26); Ag (3.31, 3.41, -1.56)

---

Tree cut from gold, Au40

Root-mean-square spreads of the atoms along three axes (Å): as cut 3.8 × 2.5 × 2.2, relaxed 2.5 × 2.4 × 2.3

Energy released: 15.1 eV, error not measured

As cut (Å):
Au -2.00 -6.06 4.03
Au -2.02 -4.06 6.05
Au -2.00 -2.02 4.07
Au -2.03 -2.01 8.09
Au -2.03 1.99 4.02
Au -2.04 2.05 8.10
Au -2.02 4.05 6.10
Au -2.01 6.05 4.05
Au 0.00 -4.04 3.99
Au 0.02 -4.05 8.09
Au 0.02 -2.01 -2.05
Au 0.00 -2.00 2.06
Au -0.00 -2.02 6.08
Au 0.04 -2.06 10.10
Au -0.03 -0.01 -0.01
Au 0.03 -0.01 4.06
Au -0.01 -0.00 8.08
Au -0.02 0.03 12.11
Au 0.01 2.05 -2.03
Au -0.00 2.04 2.02
Au -0.02 2.01 6.09
Au -0.02 2.02 10.12
Au 0.03 4.05 4.00
Au -0.00 4.03 8.10
Au 2.01 -1.98 -0.02
Au 2.02 -2.00 4.06
Au 2.03 -2.05 8.09
Au 2.06 -2.05 12.12
Au 1.99 0.03 -2.03
Au 1.98 -0.03 2.00
Au 2.01 -0.01 6.06
Au 2.04 0.00 10.09
Au 2.01 2.02 -0.05
Au 2.03 2.02 4.06
Au 2.05 2.04 8.13
Au 2.03 2.06 12.17
Au 4.03 -0.01 4.05
Au 4.05 -0.01 8.08
Au 6.06 0.01 6.04
Au 8.12 -0.03 4.08

Relaxed (Å):
Au 0.25 -5.32 5.01
Au -1.40 -3.17 5.32
Au -2.95 -1.59 3.58
Au -3.40 -1.50 6.20
Au -2.78 0.88 4.97
Au -2.35 0.50 7.68
Au -2.06 3.00 6.53
Au -0.77 5.11 5.38
Au 2.32 -3.61 5.42
Au 0.38 -4.02 7.34
Au -1.10 -1.80 1.68
Au 0.56 -3.30 3.26
Au 0.92 -1.34 6.44
Au -1.49 -2.08 7.96
Au -2.00 0.70 2.35
Au -0.46 -0.70 4.22
Au 0.06 1.24 6.12
Au -0.46 -0.12 9.58
Au -0.96 2.85 1.12
Au -1.22 2.90 3.85
Au 2.06 0.31 4.49
Au -1.08 2.46 9.03
Au 1.43 3.76 4.68
Au 0.59 3.74 7.30
Au 1.49 -1.99 1.05
Au 3.06 -2.12 3.23
Au 2.76 -2.53 8.02
Au 0.53 -2.67 9.63
Au 0.27 0.43 0.75
Au 2.85 0.26 1.73
Au 3.93 -1.48 5.77
Au 2.21 -0.63 10.02
Au 1.26 2.32 2.46
Au 3.64 2.41 3.74
Au 2.83 2.34 6.52
Au 1.52 1.66 8.79
Au 4.86 -0.15 3.47
Au 3.67 0.14 7.93
Au 5.12 1.05 5.89
Au 6.29 2.11 3.73

---

Tree cut from magnesium oxide, Mg12O12

Root-mean-square spreads of the atoms along three axes (Å): as cut 2.4 × 2.1 × 1.5, relaxed 2.8 × 1.7 × 1.1

Energy released: 19.4 eV, ±2%